Bonds broken and formed, calculated (isolated molecules, 298.15 K, bond dissociation enthalpies in kJ/mol, machine-learned potential, ±2 kJ/mol)

O=[N+]([O-])Oc1ncccc1C(F)(F)F + [H][H] → Oc1ncccc1C(F)(F)F + O=[NH+][O-]
Broken: O-N in O=[N+]([O-])Oc1ncccc1C(F)(F)F 91, H-H in [H][H] 435
Formed: O-H in Oc1ncccc1C(F)(F)F 414, N-H in O=[NH+][O-] 294
ΔH = 526 - 708 = -182 kJ/mol